# Conformers (computed, gas phase, atoms numbered as in the SMILES, hydrogens last, ±0.004 eV)

## FC(F)(F)[C@@H]1CC[C@]2(OC3CCC3)SCNC[C@H]12

| conformer | shape | relative energy (eV) |
| --- | --- | --- |
| 1 | F1-C2-C5-C6 -65°; C7-C8-O9-C10 168°; C8-O9-C10-C11 151°; C7 on C8 axial; O9 on C8 equatorial; C5 on C18 equatorial | 0.000 |
| 2 | F1-C2-C5-C6 58°; C7-C8-O9-C10 -60°; C8-O9-C10-C11 -159° | 0.018 |
| 3 | F1-C2-C5-C6 -57°; C7-C8-O9-C10 -72°; C8-O9-C10-C11 152° | 0.029 |
| 4 | F1-C2-C5-C6 175°; C7-C8-O9-C10 -179°; C8-O9-C10-C11 105°; C7 on C8 axial; O9 on C8 equatorial; C5 on C18 equatorial | 0.031 |
| 5 | F1-C2-C5-C6 -176°; C7-C8-O9-C10 -60°; C8-O9-C10-C11 100° | 0.033 |

## FC(F)(F)[C@@H]1CC[C@@]2(Oc3ccc[nH]3)COCC[C@@H]12

| conformer | shape | relative energy (eV) |
| --- | --- | --- |
| 1 | F1-C2-C5-C6 177°; C7-C8-O9-C10 80°; C8-O9-C10-C11 -89°; C7 on C8 equatorial; O9 on C8 axial; C5 on C19 axial | 0.000 |
| 2 | F1-C2-C5-C6 -61°; C7-C8-O9-C10 74°; C8-O9-C10-C11 -100°; hydrogen bond N14-H···O16 2.20 Å | 0.084 |
| 3 | F1-C2-C5-C6 177°; C7-C8-O9-C10 66°; C8-O9-C10-C11 88°; C7 on C8 equatorial; O9 on C8 axial; C5 on C19 axial | 0.104 |
| 4 | F1-C2-C5-C6 179°; C7-C8-O9-C10 -149°; C8-O9-C10-C11 119°; hydrogen bond N14-H···O16 2.00 Å | 0.105 |
| 5 | F1-C2-C5-C6 64°; C7-C8-O9-C10 -62°; C8-O9-C10-C11 8°; C7 on C8 equatorial; O9 on C8 axial; C5 on C19 axial | 0.148 |

## FC(F)(F)[C@@H]1CC[C@@]2(Oc3ccc[nH]3)COCC[C@H]12

| conformer | shape | relative energy (eV) |
| --- | --- | --- |
| 1 | F1-C2-C5-C6 63°; C7-C8-O9-C10 80°; C8-O9-C10-C11 -93°; C7 on C8 equatorial; O9 on C8 axial; C5 on C19 equatorial; hydrogen bond N14-H···O16 2.28 Å | 0.000 |
| 2 | F1-C2-C5-C6 -59°; C7-C8-O9-C10 65°; C8-O9-C10-C11 4°; C7 on C8 equatorial; O9 on C8 axial; C5 on C19 equatorial | 0.118 |
| 3 | F1-C2-C5-C6 -177°; C7-C8-O9-C10 60°; C8-O9-C10-C11 18° | 0.229 |
| 4 | F1-C2-C5-C6 61°; C7-C8-O9-C10 -168°; C8-O9-C10-C11 137°; C7 on C8 equatorial; O9 on C8 axial; C5 on C19 equatorial; hydrogen bond N14-H···O16 1.89 Å | 0.314 |

## FC(F)(F)[C@@H]1CC[C@]2(Oc3ccc[nH]3)COCC[C@H]12

| conformer | shape | relative energy (eV) |
| --- | --- | --- |
| 1 | F1-C2-C5-C6 -67°; C7-C8-O9-C10 -52°; C8-O9-C10-C11 97°; C7 on C8 axial; O9 on C8 equatorial; C5 on C19 equatorial | 0.000 |
| 2 | F1-C2-C5-C6 -66°; C7-C8-O9-C10 -58°; C8-O9-C10-C11 -13°; C7 on C8 axial; O9 on C8 equatorial; C5 on C19 equatorial | 0.015 |
| 3 | F1-C2-C5-C6 -67°; C7-C8-O9-C10 159°; C8-O9-C10-C11 68°; C7 on C8 axial; O9 on C8 equatorial; C5 on C19 equatorial | 0.023 |
| 4 | F1-C2-C5-C6 53°; C7-C8-O9-C10 158°; C8-O9-C10-C11 34°; C7 on C8 axial; O9 on C8 equatorial; C5 on C19 equatorial | 0.032 |
| 5 | F1-C2-C5-C6 -56°; C7-C8-O9-C10 -75°; C8-O9-C10-C11 99°; hydrogen bond N14-H···O16 2.20 Å | 0.071 |

## FC(F)(F)[C@@H]1CC[C@@H]2CC[C@@H](C#Cc3ccsc3)S[C@H]2O1

| conformer | shape | relative energy (eV) |
| --- | --- | --- |
| 1 | F1-C2-C5-C6 -62°; C2 on C5 axial; C9 on C8 equatorial; S19 on C20 equatorial; C7 on C8 equatorial; C12 on C11 equatorial; O21 on C20 equatorial | 0.000 |
| 2 | F1-C2-C5-C6 179°; C2 on C5 axial; C9 on C8 equatorial; S19 on C20 equatorial; C7 on C8 equatorial; C12 on C11 equatorial; O21 on C20 equatorial | 0.003 |
| 3 | F1-C2-C5-C6 -176° | 0.115 |
| 4 | F1-C2-C5-C6 -176° | 0.158 |
| 5 | F1-C2-C5-C6 -177° | 0.180 |

## FC(F)(F)[C@@H]1CC[C@@H]2CC[C@@]2(CC[C@@H]2CCSO2)O1

| conformer | shape | relative energy (eV) |
| --- | --- | --- |
| 1 | F1-C2-C5-C6 -178°; C10-C11-C12-C13 79°; C11-C12-C13-C14 179°; C12-C13-C14-C15 180° | 0.000 |
| 2 | F1-C2-C5-C6 62°; C10-C11-C12-C13 79°; C11-C12-C13-C14 -178°; C12-C13-C14-C15 172° | 0.023 |
| 3 | F1-C2-C5-C6 61°; C10-C11-C12-C13 78°; C11-C12-C13-C14 180°; C12-C13-C14-C15 -66° | 0.055 |
| 4 | F1-C2-C5-C6 61°; C10-C11-C12-C13 77°; C11-C12-C13-C14 171°; C12-C13-C14-C15 -76° | 0.082 |
| 5 | F1-C2-C5-C6 60°; C10-C11-C12-C13 97°; C11-C12-C13-C14 -67°; C12-C13-C14-C15 79° | 0.097 |